Reaction enthalpies from bond strengths, calculated (gas phase, 298.15 K, bond dissociation enthalpies in kJ/mol, machine-learned potential, ±2 kJ/mol)

FC(F)(F)CC(=S)c1ccc(C(F)(F)F)cc1 + hydrogen, [H][H] -> FC(F)(F)c1ccc(C=S)cc1 + CC(F)(F)F; broken C-C in FC(F)(F)CC(=S)c1ccc(C(F)(F)F)cc1 343, H-H in hydrogen, [H][H] 435; formed C-H in FC(F)(F)c1ccc(C=S)cc1 387, C-H in CC(F)(F)F 444; ΔH 778 - 831 = -53 kJ/mol

FC(F)(F)CC=S + ammonia, N -> NC=S + CC(F)(F)F; broken C-C in FC(F)(F)CC=S 357, N-H in ammonia, N 449; formed C-N in NC=S 415, C-H in CC(F)(F)F 444; ΔH 806 - 859 = -53 kJ/mol

FC(F)(F)c1ccc(CC=S)cc1 + chloromethane, CCl -> Cc1ccc(C(F)(F)F)cc1 + S=CCCl; broken C-C in FC(F)(F)c1ccc(CC=S)cc1 348, C-Cl in chloromethane, CCl 350; formed C-C in Cc1ccc(C(F)(F)F)cc1 435, C-Cl in S=CCCl 262; ΔH 698 - 697 = 1 kJ/mol

FCC(=S)COC(F)(F)F + ammonia, N -> NC(=S)CF + COC(F)(F)F; broken C-C in FCC(=S)COC(F)(F)F 337, N-H in ammonia, N 449; formed C-N in NC(=S)CF 420, C-H in COC(F)(F)F 422; ΔH 786 - 842 = -56 kJ/mol

N#CCC(=S)CC1CO1 + methane, C -> CC(=S)CC#N + methyloxirane, CC1CO1; broken C-C in N#CCC(=S)CC1CO1 356, C-H in methane, C 438; formed C-C in CC(=S)CC#N 366, C-H in methyloxirane, CC1CO1 417; ΔH 794 - 783 = 11 kJ/mol